Geometry (computed, isolated molecules, Å, at the energy minimum)

38
C11H17N5O3S2
H -2.330 -1.058 1.504
O -1.405 -1.681 -0.240
C -0.997 -2.844 0.250
S 2.698 0.573 1.746
H -0.116 0.717 -0.887
H -1.885 5.546 -0.674
C 0.222 -3.333 -0.423
H 2.267 1.430 -0.536
C 1.941 1.712 0.456
O -1.456 3.777 1.885
H 0.346 2.426 1.449
C 2.918 2.339 1.351
O -1.526 -3.455 1.148
H 3.703 -4.322 -2.546
H -1.958 1.561 1.400
N 0.765 -4.506 -0.068
C -2.533 -1.089 0.433
C 3.036 -3.465 -2.554
N 1.873 -4.741 -0.790
C -2.744 0.288 -0.158
C -1.770 1.357 0.344
H 2.623 -3.339 -3.552
N 0.586 2.063 0.534
H -3.756 0.608 0.088
S -2.201 2.897 -0.516
C -1.760 4.076 0.751
H 3.603 -2.569 -2.310
N 0.941 -2.766 -1.373
C -0.307 0.981 0.155
H 3.887 2.602 0.951
H 0.440 -5.147 0.635
C 1.945 -3.665 -1.567
H 2.528 3.024 2.093
H -2.689 0.206 -1.246
H -0.096 0.088 0.756
H -3.402 -1.724 0.269
N -1.860 5.356 0.311
H -1.529 6.074 0.930
SMILES: Cc1n[nH]c(C(=O)OCC[C@@H](CN[C@H]2CS2)SC(N)=O)n1

17
C5H6F3N3
H 1.652 -1.476 1.607
H -2.561 -1.119 -1.210
C -0.973 -0.779 0.179
C -2.405 -1.035 -0.134
C 2.335 0.810 0.149
C 1.059 0.077 0.282
H -2.720 -1.962 0.337
F 2.118 2.117 -0.054
H -0.016 2.115 -1.151
N -0.274 -1.584 0.975
F 3.084 0.683 1.253
H -1.550 1.498 -1.127
N -0.570 1.275 -1.197
F 3.087 0.382 -0.873
C -0.176 0.294 -0.288
H -3.043 -0.230 0.234
N 0.953 -1.063 1.019
SMILES: Cc1n[nH]c(C(F)(F)F)c1N

15
C4H6N4O
N 0.337 -0.726 -1.599
H -0.553 0.579 -3.624
H -0.408 2.128 -2.774
H -0.310 0.781 2.476
H 1.203 -1.614 4.211
C -0.832 1.127 -2.729
C 0.060 -0.052 0.486
N 0.744 -1.006 2.517
O 0.731 -0.840 3.896
C 0.142 -0.042 1.936
H -1.915 1.224 -2.690
N -0.531 0.868 -0.254
N 0.581 -1.007 -0.300
C -0.336 0.412 -1.525
H 1.086 -1.830 -0.027
SMILES: Cc1n[nH]c(/C=N/O)n1

25
C7H12N4O2
N 1.784 0.914 -0.839
O 1.296 2.324 0.880
H -3.383 -2.455 0.862
C 0.385 -0.657 1.471
H 2.468 -0.676 1.063
H 1.428 2.805 -1.610
C 1.588 1.217 0.470
H -2.939 -1.417 -0.508
C -1.460 -1.583 1.004
H 1.993 0.395 2.394
C 1.710 0.026 1.412
O -0.552 0.164 -2.255
N -0.339 -1.043 0.434
C -0.273 1.527 -2.003
H -0.666 2.102 -2.841
N -1.461 -1.548 2.323
C -2.573 -2.153 0.205
H 1.807 -0.067 -1.063
H -0.478 -0.310 -1.412
C 1.224 1.770 -1.874
H 1.724 1.534 -2.811
N -0.273 -0.953 2.598
H -0.772 1.868 -1.091
H -0.009 -0.766 3.548
H -2.229 -3.019 -0.359
SMILES: Cc1n[nH]c(CC(=O)NCCO)n1